Torsional profiles (computed, gas phase, the rest relaxed at each angle, atoms numbered as in the SMILES, hydrogens last, machine-learned potential, ±0.4 kJ/mol)

**FC(F)(F)O[C@@H]1C=N1**

F1-C2-O5-C6 angle (degrees),torsional energy (kJ/mol)
-150,5.6
-120,12.1
-90,7.1
-60,0.0
-30,5.4
0,12.1
30,7.2
60,0.0
90,5.3
120,12.1
150,7.4
180,0.0

**C=Cc1cccc(C=O)c1**

C6-C7-C8-O9 angle (degrees),torsional energy (kJ/mol)
-150,6.1
-120,22.0
-90,32.9
-60,22.5
-30,6.8
0,0.5
30,6.8
60,22.5
90,32.9
120,22.0
150,6.1
180,0.0

**Cc1ccc(C2(C)OCCO2)cc1**

C4-C5-C6-C7 angle (degrees),torsional energy (kJ/mol)
-150,11.7
-120,3.1
-90,0.0
-60,3.2
-30,12.2
0,14.9
30,12.2
60,3.2
90,0.0
120,3.1
150,11.7
180,14.9

**O=c1cc(O)[nH]c(=O)[nH]1**

C3-C4-O5-H11 angle (degrees),torsional energy (kJ/mol)
-150,17.6
-120,20.6
-90,22.0
-60,15.2
-30,4.7
0,0.0
30,4.7
60,15.2
90,22.0
120,20.6
150,17.6
180,17.6

**Oc1ccc(CF)cc1**

C4-C5-C6-F7 angle (degrees),torsional energy (kJ/mol)
-150,2.6
-120,1.0
-90,0.0
-60,1.0
-30,2.2
0,2.8
30,2.2
60,1.0
90,0.0
120,1.0
150,2.6
180,3.6